# Electron affinities of radicals (calculated, isolated molecules, 298.15 K, ±0.02 eV)

| radical | anion | electron affinity (eV) |
| --- | --- | --- |
| CC(C)C1[CH]C(=O)N(O)C1 | CC(C)C1[CH-]C(=O)N(O)C1 | 2.004 |
| CC(C)C1CC(=O)N([O])C1 | CC(C)C1CC(=O)N([O-])C1 | 1.600 |